# Interaction energies, computed (gas phase, molecules kept rigid in the shapes that they have in contact, zero with the same shapes far apart, from a machine-learned potential, ±0.1 kcal/mol)

## O=N[C@@H](S)C[SiH3] and CF, S···F

distance (Å)  interaction energy (kcal/mol)
3.04          -1.7
3.24          -3.5
3.44          -3.9
3.64          -3.7
3.84          -3.2
4.14          -2.5
4.44          -1.9
4.94          -1.2
5.44          -0.8
6.44          -0.3
7.44          -0.2
9.44          -0.1

## C=C(C)[SiH3] and CNC(C)=O, Si···C

distance (Å)  interaction energy (kcal/mol)
3.59          -2.0
3.79          -3.7
3.99          -4.1
4.19          -3.9
4.39          -3.4
4.69          -2.6
4.99          -1.9
5.49          -1.2
5.99          -0.7
6.99          -0.3
7.99          -0.2
9.99          -0.1